## Calculated enthalpies of isomers (isolated molecules, 298.15 K)

### C8H12F3NO3 (±1 kJ/mol)

isomer: relative enthalpy (kJ/mol)
- C[C@H]1C[C@H]([N+](=O)[O-])CC[C@H]1OC(F)(F)F: 0
- C[C@H]1C[C@@H]([N+](=O)[O-])CC[C@@H]1OC(F)(F)F: 1
- C[C@H]1C[C@@H]([N+](=O)[O-])CC[C@H]1OC(F)(F)F: 2
- C[C@H]1C[C@H]([N+](=O)[O-])CC[C@@H]1OC(F)(F)F: 2

### C15H14O2 (±1.1 kJ/mol)

- COc1ccc(/C=C/C=C/c2ccco2)cc1: 0
- COc1ccc(/C=C/C=C\c2ccco2)cc1: 6
- COc1ccc(/C=C\C=C\c2ccco2)cc1: 10
- COc1ccc(/C=C\C=C/c2ccco2)cc1: 19

### C14H18F6O3 (±1.4 kJ/mol)

- CC(=O)[C@]1(C(C)(C)C)C[C@@H]2C[C@@H]2C1(OC(F)(F)F)OC(F)(F)F: 0
- CC(=O)[C@]1(C(C)(C)C)C[C@H]2C[C@H]2C1(OC(F)(F)F)OC(F)(F)F: 5

### C6H14N2O2 (±1.9 kJ/mol)

- CCN[C@H](C(=O)O)N(C)C: 0
- CC(C)(C)[C@H](NN)C(=O)O: 15
- CC(C)N(C(=O)O)N(C)C: 27
- CC[C@H](NN(C)C)C(=O)O: 59

### C4H8BrNO (±0.7 kJ/mol)

- CO/C(C)=N/CBr: 0
- CO/C(C)=N\CBr: 20

### C11H8F3NO (±3 kJ/mol)

- CC(=O)c1cccc2cc(C(F)(F)F)[nH]c12: 0
- Nc1cc2ccccc2cc1OC(F)(F)F: 11
- Nc1cc(OC(F)(F)F)c2ccccc2c1: 12
- OCc1ccc2ccc(C(F)(F)F)cc2n1: 25
- N#CCC(=O)Cc1ccc(C(F)(F)F)cc1: 72
- FC(F)(F)c1nc(Cc2ccccc2)co1: 102
- NC(=O)C=C=Cc1ccc(C(F)(F)F)cc1: 125
- N#Cc1ccc(C/C=C\OC(F)(F)F)cc1: 125
- N#C[C@H](O)/C=C/c1ccc(C(F)(F)F)cc1: 139
- N#CC[C@H]1O[C@@H]1c1ccc(C(F)(F)F)cc1: 171
- C#CCNC(=O)c1cccc(C(F)(F)F)c1: 180
- FC(F)(F)c1cc(Cc2ccccc2)on1: 188

### C11H18O3 (±1 kJ/mol)

- C1CO[C@H]2OCC[C@H]3COCC[C@@]32C1: 0
- C1CO[C@H]2OCC[C@@H]3COCC[C@@]32C1: 19
- C1CO[C@H]2OCC[C@H]3COCC[C@]32C1: 25
- C1CO[C@H]2OCC[C@@H]3COCC[C@]32C1: 73

### C13H17N3O3S (±1.3 kJ/mol)

- C#C[C@]1(Oc2onnc2NC(C)=O)C[C@]1(S)C(C)(C)C: 0
- C#C[C@]1(Oc2onnc2NC(C)=O)C[C@@]1(S)C(C)(C)C: 3